Bonds broken and formed, computed (isolated molecules, 298.15 K, bond dissociation enthalpies in kJ/mol, machine-learned potential, ±2 kJ/mol):

O=C(O)COC(=S)CS + O → O=C(O)O + COC(=S)CS: ΔH -12.8 kJ/mol
  broken: C-C in O=C(O)COC(=S)CS 372.3, O-H in O 496.4
  formed: C-O in O=C(O)O 465.2, C-H in COC(=S)CS 416.3

OCC(=S)OCBr + [H][H] → OCC=S + OCBr: ΔH -11.0 kJ/mol
  broken: C-O in OCC(=S)OCBr 385.0, H-H in [H][H] 435.4
  formed: C-H in OCC=S 391.9, O-H in OCBr 439.5

C#CCC(C)CC#N + O → C#CCC(O)CC#N + C: ΔH 31.3 kJ/mol
  broken: C-C in C#CCC(C)CC#N 385.1, O-H in O 496.4
  formed: C-O in C#CCC(O)CC#N 412.2, C-H in C 438.0

C#CCC(C)CC(=O)O + ClCl → Cl + C#CC(Cl)C(C)CC(=O)O: ΔH -110.9 kJ/mol
  broken: H-C in C#CCC(C)CC(=O)O 376.8, Cl-Cl in ClCl 242.0
  formed: H-Cl in Cl 431.1, C-Cl in C#CC(Cl)C(C)CC(=O)O 298.6

C#CCC(C)CC(C)C + F → CF + C#CCCCC(C)C: ΔH 65.5 kJ/mol
  broken: C-C in C#CCC(C)CC(C)C 374.0, F-H in F 570.3
  formed: C-F in CF 461.5, C-H in C#CCCCC(C)C 417.3

C#CCC(C)CC=C + S → C#CCC(C)CS + C=C: ΔH 24.4 kJ/mol
  broken: C-C in C#CCC(C)CC=C 422.9, S-H in S 380.5
  formed: C-S in C#CCC(C)CS 316.9, C-H in C=C 462.1